Computed geometry and vibrations (gas phase, Å, at the energy minimum)

CC(=O)c1ccc(CN)nc1, C8H10N2O

Harmonic vibrations (cm^-1): 30, 59, 86, 160, 169, 217, 255, 312, 330, 406, 415, 452, 507, 595, 609, 645, 693, 770, 829, 854, 910, 938, 958, 972, 1012, 1041, 1050, 1105, 1122, 1142, 1169, 1249, 1276, 1308, 1332, 1372, 1391, 1401, 1422, 1478, 1487, 1488, 1527, 1607, 1644, 1673, 1748, 3047, 3048, 3100, 3119, 3169, 3178, 3191, 3210, 3495, 3577
Zero-point energy: 107.7 kcal/mol
Entropy at 298.15 K (vibrations below 60 cm^-1 counted as 60): 425.9 J/(mol K)
Rotational constants (GHz): 3.162, 0.578, 0.501

21
C8H10N2O
N -0.385 -3.674 -0.704
H -1.217 -3.379 -0.209
C 1.256 -0.408 -1.125
C -0.811 0.300 0.478
H -1.656 0.542 1.110
C -0.874 2.913 1.896
H -0.675 3.889 2.324
H 0.320 -3.833 0.004
H -0.691 -2.505 -2.388
O 1.214 3.280 0.824
H 0.990 -2.854 -2.037
C 0.276 2.530 1.001
H -1.802 2.945 1.325
C 1.299 0.825 -0.502
C 0.155 -1.240 -0.912
H 2.061 -0.735 -1.768
C 0.242 1.200 0.325
C 0.037 -2.591 -1.579
H 2.128 1.506 -0.634
H -1.003 2.179 2.691
N -0.865 -0.891 -0.121

C=CCC(=O)/C=C/[C@@H](O)SC, C8H12O2S

Harmonic vibrations (cm^-1): 18, 38, 69, 71, 97, 130, 145, 149, 229, 245, 261, 309, 345, 390, 424, 449, 564, 608, 670, 688, 734, 778, 878, 900, 928, 941, 956, 964, 981, 995, 1013, 1023, 1073, 1139, 1178, 1213, 1254, 1280, 1292, 1314, 1324, 1348, 1356, 1409, 1454, 1474, 1478, 1490, 1683, 1689, 1752, 3025, 3052, 3055, 3120, 3144, 3151, 3154, 3160, 3182, 3201, 3238, 3826
Zero-point energy: 116.5 kcal/mol
Entropy at 298.15 K (vibrations below 60 cm^-1 counted as 60): 485.6 J/(mol K)
Rotational constants (GHz): 1.436, 0.484, 0.441

23
C8H12O2S
H -0.111 2.527 2.859
H -1.123 1.759 -1.459
H -0.664 -0.954 -0.122
C 2.332 -1.396 -0.564
C -0.521 -0.136 -0.815
H 1.499 -2.951 0.589
S -1.932 2.525 1.370
C 2.243 -2.169 0.517
H 0.413 1.949 1.263
H 0.776 -2.369 -1.651
C -0.370 1.895 2.013
H 1.986 -1.560 -2.677
C 1.418 -1.492 -1.751
H -3.271 1.536 -0.259
O 0.773 0.627 -2.650
C 0.559 -0.242 -1.829
H -3.217 0.172 1.658
C -2.373 1.162 0.243
H 2.916 -2.044 1.353
H 3.086 -0.619 -0.608
C -1.296 0.949 -0.760
O -2.630 -0.039 0.928
H -0.492 0.870 2.353

C=CCC(=O)/C=C\[C@@H](O)SC, C8H12O2S

Harmonic vibrations (cm^-1): 29, 47, 70, 89, 109, 156, 183, 198, 237, 258, 310, 373, 378, 412, 460, 558, 589, 641, 664, 726, 745, 796, 810, 893, 924, 942, 952, 966, 981, 989, 1009, 1017, 1098, 1147, 1154, 1241, 1247, 1283, 1322, 1347, 1350, 1362, 1440, 1452, 1473, 1476, 1486, 1502, 1648, 1700, 1730, 3009, 3043, 3073, 3073, 3133, 3145, 3150, 3154, 3174, 3181, 3240, 3536
Zero-point energy: 117.1 kcal/mol
Entropy at 298.15 K (vibrations below 60 cm^-1 counted as 60): 469.7 J/(mol K)
Rotational constants (GHz): 2.194, 0.437, 0.429

23
C8H12O2S
H -2.318 -1.272 0.558
H -0.098 -2.233 0.112
C 1.268 -1.361 -1.178
H 1.716 -2.340 -1.302
H -4.463 -0.190 0.825
C -3.944 0.698 1.163
C 2.828 0.787 0.489
C -1.744 -0.450 0.991
O 1.284 0.812 -2.339
H 2.237 1.662 0.231
H -1.300 -0.847 1.912
H 0.716 1.087 -1.597
H 3.670 1.093 1.104
C -0.584 -0.130 0.072
C -2.619 0.723 1.286
H 2.221 0.075 1.044
O -0.344 1.024 -0.251
C 0.217 -1.300 -0.338
S 3.530 0.040 -0.989
H 2.400 -0.765 -2.850
H -4.544 1.566 1.394
H -2.122 1.627 1.611
C 1.996 -0.304 -1.948

C(=C\c1nnn[nH]1)/c1ccnnn1, C6H5N7

Harmonic vibrations (cm^-1): 43, 64, 78, 110, 194, 218, 309, 331, 344, 482, 530, 589, 616, 685, 725, 738, 804, 805, 850, 893, 904, 950, 1000, 1009, 1010, 1038, 1073, 1085, 1098, 1120, 1159, 1214, 1251, 1278, 1325, 1337, 1382, 1423, 1449, 1562, 1586, 1615, 1706, 3185, 3193, 3196, 3212, 3661
Zero-point energy: 77.8 kcal/mol
Entropy at 298.15 K (vibrations below 60 cm^-1 counted as 60): 424.7 J/(mol K)
Rotational constants (GHz): 3.659, 0.319, 0.294

18
C6H5N7
N -1.189 2.531 1.336
H 0.584 0.556 1.279
N -2.908 3.510 0.410
N 2.025 -3.287 -1.194
C 0.891 -1.083 -0.134
C -1.494 1.847 0.250
H 2.366 -1.224 1.439
N 0.986 -2.704 -1.777
C -0.836 0.662 -0.262
C 1.972 -1.643 0.525
C 2.512 -2.770 -0.064
H -3.059 2.209 -1.159
N -2.082 3.548 1.402
N -2.552 2.445 -0.325
H -1.209 0.217 -1.175
C 0.212 0.112 0.365
N 0.424 -1.630 -1.272
H 3.357 -3.294 0.358

COC(=O)c1ccccc1[C@@H](O)c1nnc(OC(F)(F)F)o1, C12H9F3N2O5

Harmonic vibrations (cm^-1): 13, 21, 39, 47, 76, 97, 104, 120, 141, 164, 174, 184, 188, 240, 250, 289, 323, 359, 368, 395, 416, 441, 450, 466, 524, 559, 566, 626, 642, 664, 678, 686, 719, 722, 726, 775, 801, 812, 829, 851, 880, 904, 932, 978, 987, 1004, 1010, 1022, 1066, 1085, 1103, 1122, 1170, 1182, 1186, 1224, 1228, 1232, 1239, 1275, 1281, 1309, 1315, 1322, 1347, 1379, 1456, 1475, 1481, 1486, 1498, 1505, 1532, 1603, 1627, 1651, 1662, 1747, 3065, 3070, 3156, 3181, 3188, 3196, 3209, 3220, 3667
Zero-point energy: 134.4 kcal/mol
Entropy at 298.15 K (vibrations below 60 cm^-1 counted as 60): 592.2 J/(mol K)
Rotational constants (GHz): 0.564, 0.152, 0.138

31
C12H9F3N2O5
H 3.984 -0.653 0.255
C -0.882 1.122 -0.119
C -2.120 -1.523 1.906
O -0.443 1.452 2.219
H -0.847 -4.660 1.932
H -3.036 -0.990 2.121
H -2.220 0.931 1.483
C -1.016 -0.808 1.452
C 1.392 -0.814 0.700
H 3.070 -0.067 -1.149
C 0.165 -1.512 1.164
C 3.339 -0.945 -0.569
N -0.596 0.414 -1.154
C -0.251 3.793 -3.561
O -0.915 2.462 -0.390
F 0.951 3.314 -3.816
N -0.409 1.317 -2.220
F -1.132 3.171 -4.319
F -0.271 5.079 -3.841
C 0.209 -2.896 1.329
H -2.938 -3.429 2.447
C -2.068 -2.900 2.087
H 1.120 -3.422 1.089
C -1.174 0.691 1.290
O 2.154 -1.582 -0.071
H 0.489 1.246 2.051
H 3.821 -1.687 -1.194
C -0.899 -3.590 1.798
C -0.610 2.466 -1.690
O -0.566 3.694 -2.226
O 1.699 0.325 0.995

C=CCC(=O)CC, C6H10O

Harmonic vibrations (cm^-1): 41, 70, 97, 192, 231, 248, 384, 408, 535, 564, 676, 773, 832, 914, 939, 952, 1010, 1025, 1040, 1097, 1128, 1177, 1252, 1279, 1309, 1322, 1392, 1422, 1455, 1462, 1480, 1501, 1508, 1688, 1775, 3026, 3053, 3055, 3062, 3114, 3132, 3138, 3144, 3166, 3239
Zero-point energy: 91.9 kcal/mol
Entropy at 298.15 K (vibrations below 60 cm^-1 counted as 60): 378.1 J/(mol K)
Rotational constants (GHz): 4.688, 1.530, 1.313

17
C6H10O
C 0.442 0.017 -1.955
C 1.259 1.031 -2.234
C -0.139 0.078 1.338
H 0.262 1.009 0.927
C 0.680 -0.982 -0.861
H -1.087 0.982 3.050
O -1.479 -1.419 0.043
H 0.632 -1.996 -1.256
H 0.683 -0.370 1.905
C -0.423 -0.843 0.177
H 1.657 -0.812 -0.409
H 2.179 1.179 -1.683
H -1.727 -0.610 2.624
H -2.151 0.787 1.653
H 1.033 1.733 -3.023
C -1.346 0.326 2.221
H -0.475 -0.109 -2.517